Calculated positions (Å), relaxed molecules. Atoms in no particular order

16
C4H6N2O4
H -2.183 1.586 -1.694
C -1.175 1.214 -1.437
H 2.001 0.512 1.463
C 1.020 0.972 1.280
N 0.268 -2.135 0.332
H 0.590 -0.924 -1.342
O -0.294 1.176 -2.257
C 0.827 -0.852 -0.286
N 0.308 0.311 0.311
O -0.480 -2.043 1.287
O 0.631 1.955 1.863
H -1.262 1.589 0.655
O 0.630 -3.164 -0.207
H 1.902 -0.924 -0.148
C -1.026 0.756 -0.008
H -1.760 -0.031 0.190

Bonds of each atom but hydrogen, with their lengths:
C2: H1 1.105, O7 1.204, C15 1.508
C4: H3 1.099, N9 1.372, O11 1.207
N5: C8 1.530, O10 1.217, O13 1.217
O7: C2 1.204
C8: N5 1.530, H6 1.085, N9 1.407, H14 1.086
N9: C4 1.372, C8 1.407, C15 1.442
O10: N5 1.217
O11: C4 1.207
O13: N5 1.217
C15: C2 1.508, N9 1.442, H12 1.090, H16 1.094

Double bonds: C2=O7, C4=O11, N5=O13

SMILES: O=CCN(C=O)C[N+](=O)[O-]

Atoms in the order of the SMILES: O7, C2, C15, N9, C4, O11, C8, N5, O13, O10


11
C3H4BrNO2
H -1.665 1.830 -0.977
C 1.078 -0.158 0.996
H 0.912 -1.188 -0.830
H -0.345 1.756 0.164
N -0.927 1.319 -0.528
Br 2.324 -1.434 1.793
O -1.595 -0.595 -1.530
O 1.073 0.968 1.371
H -0.234 -1.690 0.371
C -0.857 -0.004 -0.767
C 0.235 -0.807 -0.063

Bonds of each atom but hydrogen, with their lengths:
C2: Br6 1.953, O8 1.187, C11 1.501
N5: H1 1.004, H4 1.004, C10 1.346
Br6: C2 1.953
O7: C10 1.215
O8: C2 1.187
C10: N5 1.346, O7 1.215, C11 1.527
C11: C2 1.501, H3 1.092, H9 1.090, C10 1.527

Double bonds: C2=O8, O7=C10

SMILES: NC(=O)CC(=O)Br

Atoms in the order of the SMILES: N5, C10, O7, C11, C2, O8, Br6


24
C8H13NO2
C 0.320 -1.150 -0.425
H 0.035 -2.033 1.539
H -1.784 1.806 0.899
H 0.727 -2.061 -0.859
H -0.311 1.668 -0.973
H 0.823 1.632 1.010
C -1.096 0.911 -0.937
C 1.443 -0.280 0.168
H -2.584 0.291 0.509
C -0.537 -0.415 -1.460
O 2.730 -0.208 -1.747
C -0.646 0.030 1.386
N 2.167 0.483 -0.909
C 0.792 0.576 1.266
H 2.221 -0.926 0.568
C -1.620 0.805 0.495
H 0.039 -0.244 -2.372
O 2.159 1.703 -0.906
H -1.886 1.263 -1.602
H -1.468 -1.863 0.620
H -0.993 0.046 2.418
C -0.508 -1.394 0.839
H -1.357 -1.086 -1.730
H 1.337 0.447 2.201

Bonds of each atom but hydrogen, with their lengths:
C1: H4 1.088, C8 1.539, C10 1.532, C22 1.531
C7: H5 1.091, C10 1.531, C16 1.529, H19 1.091
C8: C1 1.539, N13 1.505, C14 1.537, H15 1.087
C10: C1 1.532, C7 1.531, H17 1.092, H23 1.093
O11: N13 1.223
C12: C14 1.543, C16 1.531, H21 1.089, C22 1.532
N13: C8 1.505, O11 1.223, O18 1.220
C14: H6 1.087, C8 1.537, C12 1.543, H24 1.090
C16: H3 1.092, C7 1.529, H9 1.093, C12 1.531
O18: N13 1.220
C22: C1 1.531, H2 1.092, C12 1.532, H20 1.091

Double bond: O11=N13

SMILES: O=[N+]([O-])[C@H]1C[C@H]2CCC[C@@H]1C2

Atoms in the order of the SMILES: O11, N13, O18, C8, C14, C12, C16, C7, C10, C1, C22


24
C7H14O3
H 1.975 1.649 0.496
O -0.533 1.155 -0.074
H 0.427 3.584 0.143
H 0.762 -4.581 -1.762
H 0.244 -0.915 -1.273
H 1.762 1.783 2.231
H -1.310 -3.522 -0.806
C -1.701 0.407 -0.198
H 0.179 3.711 1.882
H -2.128 0.686 -1.165
C 0.890 3.410 1.113
H -0.665 1.295 1.978
H 1.468 -2.916 -2.086
O 0.671 -3.209 -0.138
C 0.766 -3.525 -1.529
C 1.267 1.945 1.272
C -0.438 -2.903 -0.984
C -0.704 -1.453 -1.212
H 1.764 4.053 1.195
H -2.397 0.628 0.613
O -1.485 -0.975 -0.131
H 0.365 -0.015 1.377
C 0.071 1.024 1.211
H -1.250 -1.313 -2.153

Bonds of each atom but hydrogen, with their lengths:
O2: C8 1.393, C23 1.426
C8: O2 1.393, H10 1.093, H20 1.091, O21 1.400
C11: H3 1.089, H9 1.090, C16 1.521, H19 1.088
O14: C15 1.430, C17 1.428
C15: H4 1.081, H13 1.083, O14 1.430, C17 1.461
C16: H1 1.091, H6 1.091, C11 1.521, C23 1.511
C17: H7 1.084, O14 1.428, C15 1.461, C18 1.492
C18: H5 1.092, C17 1.492, O21 1.417, H24 1.097
O21: C8 1.400, C18 1.417
C23: O2 1.426, H12 1.097, C16 1.511, H22 1.092

SMILES: CCCOCOC[C@H]1CO1

Atoms in the order of the SMILES: C11, C16, C23, O2, C8, O21, C18, C17, C15, O14


26
C11H10F3NO
H 2.927 -1.163 2.680
C 0.750 0.406 -0.573
C 1.331 0.143 3.005
H 1.715 0.337 -0.094
C 1.272 -1.783 1.376
C -0.899 2.397 -3.337
C 0.566 1.323 -1.604
N -1.177 -1.762 1.551
F 0.115 3.254 -3.485
F -1.044 1.754 -4.506
H 1.908 -1.815 0.490
H 1.387 1.945 -1.929
H -2.705 0.733 -2.262
H -2.371 -0.894 -0.430
H 1.219 -2.800 1.764
H 1.859 0.725 3.745
C -1.555 -0.269 -0.760
C -1.739 0.640 -1.785
H 0.315 0.436 2.773
C -0.107 -1.353 0.972
F -2.012 3.121 -3.159
O -0.902 -2.651 2.591
C -0.677 1.439 -2.206
C 1.911 -0.897 2.413
C -0.305 -0.395 -0.138
H -1.780 -2.869 2.908

Bonds of each atom but hydrogen, with their lengths:
C2: H4 1.080, C7 1.392, C25 1.394
C3: H16 1.079, H19 1.083, C24 1.330
C5: H11 1.091, H15 1.090, C20 1.500, C24 1.506
C6: F9 1.336, F10 1.342, F21 1.340, C23 1.499
C7: C2 1.392, H12 1.080, C23 1.386
N8: C20 1.284, O22 1.396
F9: C6 1.336
F10: C6 1.342
C17: H14 1.080, C18 1.382, C25 1.402
C18: H13 1.081, C17 1.382, C23 1.394
C20: C5 1.500, N8 1.284, C25 1.480
F21: C6 1.340
O22: N8 1.396, H26 0.959
C23: C6 1.499, C7 1.386, C18 1.394
C24: H1 1.084, C3 1.330, C5 1.506
C25: C2 1.394, C17 1.402, C20 1.480

Double bonds: C3=C24, N8=C20
Aromatic bonds: C2:C7, C2:C25, C7:C23, C17:C18, C17:C25, C18:C23

C20=N8 E: C25 and O22 on opposite sides

SMILES: C=CC/C(=N\O)c1ccc(C(F)(F)F)cc1

Atoms in the order of the SMILES: C3, C24, C5, C20, N8, O22, C25, C2, C7, C23, C6, F9, F10, F21, C18, C17


12
C4H5ClO2
O -0.929 0.973 1.950
H 0.079 0.402 -1.853
H 1.113 -1.975 -0.163
C -0.451 0.983 0.689
O -0.117 1.989 0.122
Cl 2.403 0.005 -0.165
H -1.037 -1.106 0.618
C -0.394 -0.389 0.132
H -0.593 -1.310 -1.891
H -0.922 1.891 2.247
C 0.937 -0.928 -0.346
C -0.089 -0.533 -1.339

Bonds of each atom but hydrogen, with their lengths:
O1: C4 1.349, H10 0.965
C4: O1 1.349, O5 1.202, C8 1.482
O5: C4 1.202
Cl6: C11 1.747
C8: C4 1.482, H7 1.079, C11 1.513, C12 1.509
C11: H3 1.077, Cl6 1.747, C8 1.513, C12 1.481
C12: H2 1.080, C8 1.509, H9 1.078, C11 1.481

Double bond: C4=O5

SMILES: O=C(O)[C@H]1C[C@H]1Cl

Atoms in the order of the SMILES: O5, C4, O1, C8, C12, C11, Cl6